Reaction enthalpies from bond strengths, calculated (gas phase, 298.15 K, bond dissociation enthalpies in kcal/mol, from a machine-learned potential, ±0.5 kcal/mol)

CCc1c[nH]c(OC)n1 + F → CF + COc1nc(C)c[nH]1; broken C-C in CCc1c[nH]c(OC)n1 77.4, F-H in F 136.3; formed C-F in CF 110.3, C-H in COc1nc(C)c[nH]1 89.5; ΔH 213.7 - 199.8 = 13.9 kcal/mol

C=CC(C=O)OC=COC(F)(F)F + CCl → C=CC(OC=COC(F)(F)F)C(C)=O + Cl; broken C-H in C=CC(C=O)OC=COC(F)(F)F 89.9, C-Cl in CCl 83.6; formed C-C in C=CC(OC=COC(F)(F)F)C(C)=O 86.6, H-Cl in Cl 103.0; ΔH 173.5 - 189.6 = -16.1 kcal/mol

N#Cc1ccc(O)o1 + C → CO + N#Cc1ccco1; broken O-C in N#Cc1ccc(O)o1 119.6, C-H in C 104.7; formed O-C in CO 91.8, C-H in N#Cc1ccco1 120.5; ΔH 224.3 - 212.3 = 12.0 kcal/mol